## Heats of reaction (calculated, isolated molecules, 298.15 K, ±0.019 to 0.04 eV)

| reaction | heat of reaction (eV) | ΔG (eV) |
| --- | --- | --- |
| COC(=O)N1CC(C(C)=O)CC1=O + ClCl -> CC(=O)C1CC(=O)N(C(=O)OCCl)C1 + Cl | -1.213 | -1.171 |
| C1CC2COSC2C1 + ClCl -> ClC1CCC2SOCC12 + Cl | -1.345 | -1.328 |
| O=C1CC(F)CN1CO + ClCl -> O=C1C(Cl)C(F)CN1CO + Cl | -1.075 | -1.060 |
| CP(CC(F)(F)F)c1cccnc1 + ClCl -> CP(CC(F)(F)F)c1cncc(Cl)c1 + Cl | -1.230 | -1.200 |
| C#Cc1ccc2nc(SC)[nH]c2c1 + ClCl -> C#Cc1ccc2nc(SCCl)[nH]c2c1 + Cl | -1.086 | -1.042 |
| NC(CO)C(=O)NCC(F)(F)F + C -> CCNC(=O)C(N)CO + FC(F)F | 0.317 | 0.229 |
| CC(=O)CNC(=O)c1cccc(C#N)c1 + O[N+](=O)[O-] -> CC(=O)CNC(=O)c1cc(C#N)ccc1[N+](=O)[O-] + O | -0.986 | -0.914 |
| CC(Br)CBr + Cl -> CC(Br)CCl + Br | 0.100 | 0.099 |
| CN(C)C1=CC(c2ccc(Cl)cc2)C1 + Cl -> CN(C)C1CC(c2ccc(Cl)cc2)C1Cl | -0.618 | -0.120 |
| CSCOc1cccc(F)c1 + ClCl -> CSCOc1cccc(F)c1Cl + Cl | -1.046 | -1.022 |
| CSCNC(=O)c1ccccc1 + OO -> CS(=O)CNC(=O)c1ccccc1 + O | -2.310 | -2.234 |